Computed positions (Å), a relaxed molecule. Atoms in no particular order

21
C9H9F3
H 2.500 -0.551 1.600
C 1.950 0.366 1.385
C -0.555 -1.349 -0.897
H -2.530 1.121 0.318
H 2.295 2.234 0.344
C -0.474 0.802 0.854
H 1.488 -1.670 -0.354
C -1.649 0.516 0.168
F -3.208 -2.191 -1.450
C 0.611 -1.054 -0.209
C 0.668 0.024 0.676
C -2.929 -0.881 -1.481
H -0.592 -2.190 -1.575
F -2.807 -0.547 -2.775
C -1.687 -0.561 -0.707
H -0.447 1.637 1.540
H 3.080 0.847 -0.401
F -4.001 -0.235 -1.012
H 3.747 1.545 1.077
H 1.720 0.833 2.343
C 2.823 1.305 0.554

Bonds of each atom but hydrogen, with their lengths:
C2: H1 1.091, C11 1.504, H20 1.090, C21 1.528
C3: C10 1.386, H13 1.081, C15 1.392
C6: C8 1.390, C11 1.393, H16 1.081
C8: H4 1.079, C6 1.390, C15 1.388
F9: C12 1.340
C10: C3 1.386, H7 1.081, C11 1.396
C11: C2 1.504, C6 1.393, C10 1.396
C12: F9 1.340, F14 1.342, C15 1.498, F18 1.337
F14: C12 1.342
C15: C3 1.392, C8 1.388, C12 1.498
F18: C12 1.337
C21: C2 1.528, H5 1.089, H17 1.090, H19 1.089

Aromatic bonds: C3:C10, C3:C15, C6:C8, C6:C11, C8:C15, C10:C11

SMILES: CCc1ccc(C(F)(F)F)cc1

Atoms in the order of the SMILES: C21, C2, C11, C10, C3, C15, C12, F18, F9, F14, C8, C6